## Computed geometry (isolated molecules, Å, at the energy minimum)

### CC(=O)CCCCCF, C7H13FO

Rotational constants (GHz): 3.502, 0.574, 0.568

22
C7H13FO
C 3.4412 0.9034 0.3340
C 2.2306 0.1166 -0.0989
O 2.1137 -1.0632 0.1509
C 1.1832 0.8805 -0.8833
C -0.1002 0.1019 -1.1176
C -0.9185 -0.0831 0.1529
C -2.1886 -0.8837 -0.0913
C -3.0175 -1.0607 1.1552
F -3.4587 0.1795 1.6107
H 3.1378 1.6976 1.0167
H 3.9040 1.3821 -0.5292
H 4.1554 0.2496 0.8240
H 1.6520 1.1585 -1.8324
H 0.9842 1.8241 -0.3670
H -0.7034 0.6264 -1.8617
H 0.1504 -0.8746 -1.5351
H -0.3111 -0.5944 0.9023
H -1.1841 0.8941 0.5625
H -1.9335 -1.8779 -0.4677
H -2.8014 -0.3994 -0.8550
H -3.9020 -1.6686 0.9703
H -2.4335 -1.5086 1.9598

### CC(=O)Nc1ccc2nc(P(C)C)cnc2n1, C11H13N4OP

Rotational constants (GHz): 1.536, 0.169, 0.156

30
C11H13N4OP
C 4.1613 -4.1026 1.6828
C 3.0111 -3.1667 1.9590
O 2.6454 -2.8968 3.0844
N 2.4484 -2.6350 0.8220
C 1.4163 -1.7064 0.6952
C 0.7490 -1.1495 1.8203
C -0.2485 -0.2478 1.5816
C -0.5767 0.0947 0.2513
N -1.5632 0.9995 0.0079
C -1.8145 1.2692 -1.2551
P -3.1725 2.4147 -1.7039
C -2.1677 3.7308 -2.5094
C -3.4765 3.1884 -0.0772
C -1.0837 0.6235 -2.2990
N -0.1220 -0.2387 -2.0919
C 0.1511 -0.5207 -0.7887
N 1.1383 -1.4130 -0.5556
H 5.0806 -3.5202 1.6278
H 4.0404 -4.6457 0.7479
H 4.2446 -4.8006 2.5089
H 2.8152 -2.9262 -0.0697
H 1.0404 -1.4476 2.8125
H -0.8002 0.2161 2.3871
H -1.7491 3.3622 -3.4445
H -2.8221 4.5692 -2.7460
H -1.3599 4.0765 -1.8643
H -2.5558 3.5520 0.3768
H -3.9310 2.4609 0.5909
H -4.1726 4.0147 -0.2186
H -1.3260 0.8449 -3.3328

### COC(=O)CC(CCO)(OC)OC, C8H16O5

Rotational constants (GHz): 1.149, 0.565, 0.515

29
C8H16O5
C 0.3147 -3.4017 -1.9144
O 0.8570 -2.5255 -0.9183
C 0.6226 -1.2220 -1.1454
O 0.0304 -0.8182 -2.1139
C 1.2283 -0.3608 -0.0698
C 0.2864 0.6565 0.5900
C -0.7780 0.0179 1.4782
C -1.7726 -0.9035 0.7832
O -2.6259 -0.2365 -0.1192
O -0.4130 1.4598 -0.3297
C 0.3863 2.1721 -1.2675
O 1.1904 1.4334 1.3512
C 0.6105 2.4779 2.1176
H 0.5815 -4.4024 -1.5960
H -0.7652 -3.2863 -1.9660
H 0.7432 -3.1782 -2.8875
H 2.0447 0.2009 -0.5245
H 1.6550 -0.9854 0.7096
H -1.3441 0.8188 1.9532
H -0.2581 -0.5403 2.2593
H -1.2545 -1.7349 0.2940
H -2.4159 -1.3441 1.5443
H -2.0705 0.3411 -0.6541
H -0.2657 2.9196 -1.7094
H 0.7498 1.5065 -2.0487
H 1.2196 2.6661 -0.7688
H -0.1440 3.0164 1.5442
H 0.1645 2.0997 3.0378
H 1.4226 3.1533 2.3704

### CN(c1cccc(S(N)(=O)=O)c1)[C@]1(Cl)CCC[C@H](Cl)C1, C13H18Cl2N2O2S

Rotational constants (GHz): 0.463, 0.146, 0.136

38
C13H18Cl2N2O2S
C 2.5606 -0.1947 -0.4049
N 1.1385 -0.1681 -0.7454
C 0.5197 1.0951 -0.4658
C -0.1945 1.7386 -1.4738
C -0.7851 2.9759 -1.2439
C -0.6585 3.5919 -0.0052
C 0.0647 2.9462 0.9905
S 0.2370 3.7115 2.5698
N -1.0517 3.1441 3.4140
O 1.4169 3.1812 3.1732
O 0.0338 5.1134 2.3944
C 0.6586 1.7085 0.7769
C 0.3956 -1.3300 -0.4044
Cl 0.3064 -1.5277 1.4836
C 1.0679 -2.6009 -0.9146
C 0.2333 -3.8573 -0.6976
C -1.1753 -3.7066 -1.2607
C -1.8412 -2.5041 -0.6267
Cl -3.4896 -2.2834 -1.3027
C -1.0535 -1.2300 -0.8722
H 2.9778 0.7838 -0.6241
H 2.7315 -0.4255 0.6505
H 3.0782 -0.9281 -1.0169
H -0.2701 1.2642 -2.4419
H -1.3314 3.4666 -2.0363
H -1.0884 4.5638 0.1871
H -1.6574 3.8943 3.7116
H -0.7705 2.5308 4.1642
H 1.2254 1.2395 1.5675
H 2.0378 -2.7205 -0.4375
H 1.2364 -2.4470 -1.9850
H 0.1820 -4.0784 0.3690
H 0.7343 -4.6986 -1.1761
H -1.1376 -3.5571 -2.3429
H -1.7677 -4.6011 -1.0734
H -1.9839 -2.6622 0.4391
H -1.5476 -0.3890 -0.3912
H -1.0324 -1.0391 -1.9483

### CN(c1cccc(S(N)(=O)=O)c1)[C@]1(Cl)CCC[C@@H](Cl)C1, C13H18Cl2N2O2S

Rotational constants (GHz): 0.382, 0.199, 0.156

38
C13H18Cl2N2O2S
C -1.8614 2.0625 -0.7580
N -1.0908 0.8759 -0.3955
C 0.1917 0.8175 -1.0404
C 0.3278 0.7449 -2.4285
C 1.5912 0.6569 -3.0038
C 2.7308 0.6135 -2.2070
C 2.5841 0.7035 -0.8289
S 3.9894 0.5539 0.2323
N 4.0522 -1.0175 0.6755
O 3.7017 1.2858 1.4202
O 5.1506 0.7914 -0.5568
C 1.3305 0.8415 -0.2452
C -1.8092 -0.3486 -0.3109
Cl -2.5107 -0.8600 -1.9864
C -3.0200 -0.2650 0.6128
C -2.5853 -0.0959 2.0664
C -1.6785 -1.2474 2.5029
C -0.4876 -1.3216 1.5694
Cl 0.6111 -2.6689 2.0279
C -0.9179 -1.5096 0.1220
H -2.5939 2.2864 0.0133
H -1.1754 2.9023 -0.8242
H -2.3772 1.9446 -1.7155
H -0.5535 0.7426 -3.0520
H 1.6864 0.6068 -4.0790
H 3.7185 0.5288 -2.6365
H 3.2611 -1.3227 1.2276
H 4.2721 -1.6394 -0.0886
H 1.2494 0.9732 0.8235
H -3.5693 -1.2002 0.5010
H -3.6906 0.5302 0.2966
H -3.4676 -0.0616 2.7052
H -2.0590 0.8530 2.1880
H -1.3383 -1.1083 3.5281
H -2.2253 -2.1924 2.4596
H 0.1132 -0.4255 1.6794
H -1.4951 -2.4300 0.0396
H -0.0551 -1.6004 -0.5343

### O=C(O[C@H]1CCCSC1)[C@@]12CCC[C@H]1CCCSC2, C15H24O2S2

Rotational constants (GHz): 0.524, 0.203, 0.181

43
C15H24O2S2
O 1.3287 0.7539 -0.2586
C 0.2681 0.1968 -0.4032
O -0.8992 0.6965 0.0374
C -0.8273 1.9164 0.8093
C -2.2206 2.5105 0.7570
C -2.3354 3.8097 1.5486
C -1.9911 3.6169 3.0178
S -0.2897 3.0565 3.2481
C -0.3868 1.5766 2.2217
C 0.0573 -1.1009 -1.1560
C -0.4633 -0.7411 -2.5666
C 0.7741 -0.2756 -3.3262
C 1.9140 -1.1570 -2.7843
C 1.3837 -1.8241 -1.4905
C 2.4917 -1.9497 -0.4392
C 2.0945 -2.2403 1.0089
C 0.9365 -3.2148 1.2051
S -0.6861 -2.4188 1.2632
C -0.9678 -2.0031 -0.4662
H -0.0952 2.5793 0.3487
H -2.9216 1.7721 1.1562
H -2.4896 2.6793 -0.2863
H -3.3562 4.1886 1.4647
H -1.6708 4.5641 1.1238
H -2.6676 2.8951 3.4803
H -2.0720 4.5533 3.5675
H 0.6104 1.1414 2.2111
H -1.0772 0.8544 2.6606
H -1.2699 -0.0091 -2.5337
H -0.8602 -1.6571 -3.0123
H 0.9752 0.7709 -3.0974
H 0.6493 -0.3569 -4.4045
H 2.7946 -0.5558 -2.5644
H 2.2120 -1.9157 -3.5076
H 1.0622 -2.8375 -1.7523
H 3.0818 -1.0349 -0.4416
H 3.1526 -2.7475 -0.7901
H 2.9754 -2.6345 1.5210
H 1.8380 -1.3076 1.5125
H 1.0136 -3.7000 2.1780
H 0.9282 -4.0059 0.4524
H -1.9443 -1.5196 -0.4668
H -1.0501 -2.9244 -1.0461